Conformers (computed, gas phase, atoms numbered as in the SMILES, hydrogens last, ±0.4 kJ/mol)

CCc1ccc(Cl)cc1[Si@](CF)(CCN)CC(=O)OC:

{"conformer": "1", "shape": "C1-C2-C3-C4 -83°; C8-C9-Si10-C11 135°; C9-Si10-C11-F12 -58°; C9-Si10-C13-C14 165°; Si10-C13-C14-N15 50°", "relative_energy_kj_per_mol": 0.00}
{"conformer": "2", "shape": "C1-C2-C3-C4 -68°; C8-C9-Si10-C11 -5°; C9-Si10-C11-F12 -171°; C9-Si10-C13-C14 36°; Si10-C13-C14-N15 53°", "relative_energy_kj_per_mol": 3.68}
{"conformer": "3", "shape": "C1-C2-C3-C4 -55°; C8-C9-Si10-C11 -3°; C9-Si10-C11-F12 -64°; C9-Si10-C13-C14 155°; Si10-C13-C14-N15 53°", "relative_energy_kj_per_mol": 8.46}
{"conformer": "4", "shape": "C1-C2-C3-C4 -8°; C8-C9-Si10-C11 -9°; C9-Si10-C11-F12 -176°; C9-Si10-C13-C14 46°; Si10-C13-C14-N15 -176°", "relative_energy_kj_per_mol": 10.27}
{"conformer": "5", "shape": "C1-C2-C3-C4 80°; C8-C9-Si10-C11 -127°; C9-Si10-C11-F12 51°; C9-Si10-C13-C14 -62°; Si10-C13-C14-N15 180°", "relative_energy_kj_per_mol": 14.36}

CCc1ccc(N(C)C(C)=O)nn1:

{"conformer": "1", "shape": "C1-C2-C3-C4 87°; C5-C6-N7-C8 158°; C6-N7-C9-C10 -175°", "relative_energy_kj_per_mol": 0.00}
{"conformer": "2", "shape": "C1-C2-C3-C4 74°; C5-C6-N7-C8 -160°; C6-N7-C9-C10 174°", "relative_energy_kj_per_mol": 0.27}
{"conformer": "3", "shape": "C1-C2-C3-C4 85°; C5-C6-N7-C8 140°; C6-N7-C9-C10 2°", "relative_energy_kj_per_mol": 8.11}
{"conformer": "4", "shape": "C1-C2-C3-C4 -95°; C5-C6-N7-C8 140°; C6-N7-C9-C10 2°", "relative_energy_kj_per_mol": 8.33}

CCc1ccc(N)c2c1C[C@H](C(C)C)[C@H](F)[C@]2(Cl)C(N)=O:

{"conformer": "1", "shape": "C1-C2-C3-C4 -98°; C5-C6-N7-H29 -16°; C10-C11-C12-C13 57°; C15-C17-C19-N20 -90°; C17-C19-N20-H42 -10°", "relative_energy_kj_per_mol": 0.00}
{"conformer": "2", "shape": "C1-C2-C3-C4 -6°; C5-C6-N7-H29 -16°; C10-C11-C12-C13 57°; C15-C17-C19-N20 -90°; C17-C19-N20-H42 179°", "relative_energy_kj_per_mol": 1.17}
{"conformer": "3", "shape": "C1-C2-C3-C4 88°; C5-C6-N7-H29 -146°; C10-C11-C12-C13 166°; C15-C17-C19-N20 -91°; C17-C19-N20-H42 -10°", "relative_energy_kj_per_mol": 2.41}
{"conformer": "4", "shape": "C1-C2-C3-C4 -99°; C5-C6-N7-H29 -146°; C10-C11-C12-C13 166°; C15-C17-C19-N20 -92°; C17-C19-N20-H42 -179°", "relative_energy_kj_per_mol": 3.12}
{"conformer": "5", "shape": "C1-C2-C3-C4 -7°; C5-C6-N7-H29 -146°; C10-C11-C12-C13 166°; C15-C17-C19-N20 -91°; C17-C19-N20-H42 -11°", "relative_energy_kj_per_mol": 4.54}

CCc1ccc(N)c2c1C[C@H](C(C)C)[C@H](F)[C@@]2(Cl)C(N)=O:

{"conformer": "1", "shape": "C1-C2-C3-C4 -94°; C5-C6-N7-H29 13°; C10-C11-C12-C13 49°; C15-C17-C19-N20 163°; C17-C19-N20-H42 15°", "relative_energy_kj_per_mol": 0.00}
{"conformer": "2", "shape": "C1-C2-C3-C4 -4°; C5-C6-N7-H29 137°; C10-C11-C12-C13 -71°; C15-C17-C19-N20 162°; C17-C19-N20-H42 173°", "relative_energy_kj_per_mol": 3.49}
{"conformer": "3", "shape": "C1-C2-C3-C4 -104°; C5-C6-N7-H29 137°; C10-C11-C12-C13 -172°; C15-C17-C19-N20 -93°; C17-C19-N20-H42 -18°", "relative_energy_kj_per_mol": 8.36}
{"conformer": "4", "shape": "C1-C2-C3-C4 -90°; C5-C6-N7-H29 12°; C10-C11-C12-C13 55°; C15-C17-C19-N20 -103°; C17-C19-N20-H42 4°", "relative_energy_kj_per_mol": 12.39}

CCc1ccc(N)c2c1C[C@H](C(C)C)[C@@H](F)[C@]2(Cl)C(N)=O:

{"conformer": "1", "shape": "C1-C2-C3-C4 90°; C5-C6-N7-H29 -141°; C10-C11-C12-C13 -63°; C15-C17-C19-N20 104°; C17-C19-N20-H42 -170°", "relative_energy_kj_per_mol": 0.00}
{"conformer": "2", "shape": "C1-C2-C3-C4 -96°; C5-C6-N7-H29 -141°; C10-C11-C12-C13 62°; C15-C17-C19-N20 104°; C17-C19-N20-H42 -8°", "relative_energy_kj_per_mol": 1.05}
{"conformer": "3", "shape": "C1-C2-C3-C4 -97°; C5-C6-N7-H29 -142°; C10-C11-C12-C13 -77°; C15-C17-C19-N20 105°; C17-C19-N20-H42 -169°", "relative_energy_kj_per_mol": 3.52}
{"conformer": "4", "shape": "C1-C2-C3-C4 -97°; C5-C6-N7-H29 -146°; C10-C11-C12-C13 61°; C15-C17-C19-N20 -73°; C17-C19-N20-H42 -29°", "relative_energy_kj_per_mol": 7.92}
{"conformer": "5", "shape": "C1-C2-C3-C4 -7°; C5-C6-N7-H29 -15°; C10-C11-C12-C13 -65°; C15-C17-C19-N20 -73°; C17-C19-N20-H42 -30°", "relative_energy_kj_per_mol": 8.85}

CCc1ccc(/N=C/[C@H]2CC[C@H]3OCNC[C@H]3C2)cc1:

{"conformer": "1", "shape": "C1-C2-C3-C4 -81°; C5-C6-N7-C8 47°; N7-C8-C9-C10 121°", "relative_energy_kj_per_mol": 0.00}
{"conformer": "2", "shape": "C1-C2-C3-C4 99°; C5-C6-N7-C8 -137°; N7-C8-C9-C10 -122°", "relative_energy_kj_per_mol": 0.81}
{"conformer": "3", "shape": "C1-C2-C3-C4 -162°; C5-C6-N7-C8 -137°; N7-C8-C9-C10 120°", "relative_energy_kj_per_mol": 3.34}
{"conformer": "4", "shape": "C1-C2-C3-C4 154°; C5-C6-N7-C8 -45°; N7-C8-C9-C10 -9°", "relative_energy_kj_per_mol": 4.16}
{"conformer": "5", "shape": "C1-C2-C3-C4 94°; C5-C6-N7-C8 46°; N7-C8-C9-C10 1°", "relative_energy_kj_per_mol": 5.39}